Calculated bonds broken and formed (isolated molecules, 298.15 K, bond dissociation enthalpies in kJ/mol, machine-learned potential, ±2 kJ/mol)

C=CC=NC1CO1 + methane (C) → methyloxirane (CC1CO1) + C=CC=N
Broken: C-N in C=CC=NC1CO1 361.8, C-H in methane (C) 438.0
Formed: C-C in methyloxirane (CC1CO1) 404.7, N-H in C=CC=N 381.2
ΔH = 799.8 - 785.9 = 13.9 kJ/mol

N#CC(N)CS + hydrogen peroxide (OO) → N#CC(O)CS + hydroxylamine (NO)
Broken: C-N in N#CC(N)CS 330.3, O-O in hydrogen peroxide (OO) 209.5
Formed: C-O in N#CC(O)CS 361.3, N-O in hydroxylamine (NO) 265.9
ΔH = 539.8 - 627.2 = -87.4 kJ/mol

O=C(O)C1COC(S)C1 + hydrogen ([H][H]) → formic acid (O=CO) + SC1CCCO1
Broken: C-C in O=C(O)C1COC(S)C1 377.1, H-H in hydrogen ([H][H]) 435.4
Formed: C-H in formic acid (O=CO) 411.6, C-H in SC1CCCO1 410.2
ΔH = 812.5 - 821.8 = -9.3 kJ/mol

CSCCC(C)C(N)=O + ammonia (N) → methylamine (CN) + CC(CCS)C(N)=O
Broken: C-S in CSCCC(C)C(N)=O 309.9, N-H in ammonia (N) 448.6
Formed: C-N in methylamine (CN) 352.4, S-H in CC(CCS)C(N)=O 365.3
ΔH = 758.5 - 717.7 = 40.8 kJ/mol